Calculated heats of reaction (isolated molecules, 298.15 K, ±0.03 eV)

| reaction | type | heat of reaction (eV) | Gibbs energy of reaction (eV) |
| --- | --- | --- | --- |
| Nc1coc(C=O)n1 + hydrogen peroxide, OO ⇌ Nc1coc(C(=O)O)n1 + water, O | oxidation of the C(=O)-H group with hydrogen peroxide | -3.696 | -3.632 |
| Nc1coc(C=O)n1 + chlorine, ClCl ⇌ Nc1nc(C=O)oc1Cl + hydrogen chloride, Cl | chlorination of the aromatic ring | -1.121 | -1.104 |
| Nc1coc(F)n1 + nitric acid, O[N+](=O)[O-] ⇌ Nc1nc(F)oc1[N+](=O)[O-] + water, O | nitration of the aromatic ring with nitric acid | -1.281 | -1.220 |
| Nc1coc(F)n1 + chlorine, ClCl ⇌ Nc1nc(F)oc1Cl + hydrogen chloride, Cl | chlorination of the aromatic ring | -1.088 | -1.073 |
| Nc1coc(N)n1 + nitric acid, O[N+](=O)[O-] ⇌ Nc1nc(N)c([N+](=O)[O-])o1 + water, O | nitration of the aromatic ring with nitric acid | -1.464 | -1.402 |
| Nc1coc(N)n1 + chlorine, ClCl ⇌ Nc1nc(N)c(Cl)o1 + hydrogen chloride, Cl | chlorination of the aromatic ring | -1.124 | -1.111 |
| Nc1coc(O)n1 + nitric acid, O[N+](=O)[O-] ⇌ Nc1nc(O)oc1[N+](=O)[O-] + water, O | nitration of the aromatic ring with nitric acid | -1.369 | -1.305 |
| Nc1coc(O)n1 + chlorine, ClCl ⇌ Nc1nc(O)oc1Cl + hydrogen chloride, Cl | chlorination of the aromatic ring | -1.107 | -1.092 |
| Nc1coc(S)n1 + nitric acid, O[N+](=O)[O-] ⇌ Nc1nc(S)oc1[N+](=O)[O-] + water, O | nitration of the aromatic ring with nitric acid | -1.330 | -1.265 |
| Nc1coc(S)n1 + chlorine, ClCl ⇌ Nc1nc(S)oc1Cl + hydrogen chloride, Cl | chlorination of the aromatic ring | -1.112 | -1.098 |
| Nc1cocn1 + nitric acid, O[N+](=O)[O-] ⇌ Nc1coc([N+](=O)[O-])n1 + water, O | nitration of the aromatic ring with nitric acid | -0.870 | -0.821 |
| Nc1cocn1 + nitric acid, O[N+](=O)[O-] ⇌ Nc1ncoc1[N+](=O)[O-] + water, O | nitration of the aromatic ring with nitric acid | -1.299 | -1.230 |